Computed positions (Å), a relaxed molecule. Atoms in the order of the SMILES, hydrogens last

O=C[C@@H]1CCC=C1CF

Bonds of each atom but hydrogen, with their lengths:
O1: C2 1.20
C2: O1 1.20, C3 1.52, H10 1.10
C3: C2 1.52, C4 1.54, C7 1.51, H11 1.09
C4: C3 1.54, C5 1.54, H12 1.09, H13 1.09
C5: C4 1.54, C6 1.51, H14 1.09, H15 1.10
C6: C5 1.51, C7 1.33, H16 1.07
C7: C3 1.51, C6 1.33, C8 1.49
C8: C7 1.49, F9 1.39, H17 1.09, H18 1.09
F9: C8 1.39

Angles: O1–C2–C3 125°, C2–C3–C4 111°, C2–C3–C7 112°, C4–C3–C7 103°, C3–C4–C5 105°, C4–C5–C6 103°, C5–C6–C7 112°, C3–C7–C6 111°, C3–C7–C8 122°, C6–C7–C8 127°, C7–C8–F9 110°

{"atoms": ["O", "C", "C", "C", "C", "C", "C", "C", "F", "H", "H", "H", "H", "H", "H", "H", "H", "H"],
 "positions": [[0.59, 0.12, -2.42], [-0.41, 0.48, -1.86], [-0.79, 0.11, -0.44], [-0.8, 1.36, 0.46], [0.57, 1.35, 1.17], [0.97, -0.1, 1.1], [0.24, -0.78, 0.22], [0.43, -2.2, -0.18], [-0.77, -2.89, -0.03], [-1.14, 1.13, -2.37], [-1.78, -0.35, -0.49], [-1.6, 1.26, 1.2], [-0.98, 2.28, -0.09], [1.3, 1.97, 0.65], [0.5, 1.72, 2.2], [1.79, -0.51, 1.66], [1.18, -2.68, 0.44], [0.71, -2.27, -1.23]]}